Calculated geometry of CC(C)(C)[C@@H]1CC(=O)N(C(=O)O)C1, C9H15NO3 (isolated molecules, Å, at the energy minimum):

28
CC(C)(C)[C@@H]1CC(=O)N(C(=O)O)C1
C 2.3201 -0.1223 -0.9511
C 1.3063 0.7363 -0.1949
C 1.3639 2.1660 -0.7321
C 1.6721 0.7498 1.2889
C -0.0995 0.1739 -0.4576
C -1.2685 0.9086 0.2061
C -2.3455 -0.1389 0.3155
O -3.5348 0.0433 0.5233
N -1.7552 -1.3677 0.1612
C -2.3999 -2.6162 0.2808
O -1.7787 -3.6374 0.1900
O -3.7042 -2.5456 0.4895
C -0.3114 -1.2904 -0.0438
H 2.0859 -0.1523 -2.0165
H 3.3242 0.2868 -0.8381
H 2.3352 -1.1469 -0.5774
H 0.6814 2.8224 -0.1912
H 1.0990 2.1960 -1.7903
H 2.3703 2.5712 -0.6249
H 1.6853 -0.2511 1.7191
H 2.6707 1.1702 1.4102
H 0.9891 1.3651 1.8745
H -0.2617 0.2218 -1.5389
H -1.0326 1.2334 1.2218
H -1.6357 1.7705 -0.3436
H -3.9686 -1.5980 0.5440
H -0.0114 -2.0021 -0.8066
H 0.2044 -1.5466 0.8820

Rotational constants (GHz): 1.567, 0.480, 0.402